## Computed isomers (isolated molecules, 298.15 K)

### C9H14O2 (±0.9 kJ/mol)

isomer: enthalpy above the lowest of these (kJ/mol)
- O=C(O)[C@@H]1CC[C@@H](C2CC2)C1: 0.0
- O=C(O)[C@@H]1CC[C@H](C2CC2)C1: 0.3

### C5H7BN2O6S2 (±1.1 kJ/mol)

- C#C[C@@]1([N+](=O)[O-])[C@@H](B(O)O)[C@@]1(S)S(N)(=O)=O: 0.0
- C#C[C@@]1([N+](=O)[O-])[C@H](B(O)O)[C@]1(S)S(N)(=O)=O: 0.8
- C#C[C@@]1([N+](=O)[O-])[C@@H](B(O)O)[C@]1(S)S(N)(=O)=O: 4.3
- C#C[C@@]1([N+](=O)[O-])[C@H](B(O)O)[C@@]1(S)S(N)(=O)=O: 12.4

### C16H20N4O2SSi (±1.4 kJ/mol)

- C[C@@H](N)[Si@@](C)(C/C=N\O)c1cc(Cc2ccsc2)c2cnoc2n1: 0.0
- C[C@@H](N)[Si@@](C)(C/C=N/O)c1cc(Cc2ccsc2)c2cnoc2n1: 4.5
- C[C@@H](N)[Si@](C)(C/C=N\O)c1cc(Cc2ccsc2)c2cnoc2n1: 5.8
- C[C@@H](N)[Si@](C)(C/C=N/O)c1cc(Cc2ccsc2)c2cnoc2n1: 8.7

### C17H20FNO5 (±4 kJ/mol)

- COC(=O)[C@@H]1CCc2cccc(OC[C@@H]3NCC[C@]3(F)C(=O)O)c21: 0.0
- COC(=O)/C=C/c1ccc([C@@](C)(F)[C@H]2COCC[C@@H]2[N+](=O)[O-])cc1: 335.0
- CCCCNc1cc(C#CF)c(C(=O)OCC=O)c(OCOC)c1: 409.7